Geometry, calculated (gas phase, Å, at the energy minimum)

N#C[C@H]1C[C@H](CCO)[C@H](/C=N\O)[C@@H]([C@@H](CO)CCO)[C@@H](CO)C1, C16H28N2O5:

Rotational constants (GHz): 0.299, 0.211, 0.159

51
N#C[C@H]1C[C@H](CCO)[C@H](/C=N\O)[C@@H]([C@@H](CO)CCO)[C@@H](CO)C1
C 1.9529 0.7190 2.3783
H -2.0527 -1.1636 2.7068
C -0.7207 -2.5322 0.9157
H -1.7492 -2.5340 0.5557
H 2.7099 -0.0250 2.1153
C 2.6455 1.9609 2.9351
H 1.9142 2.6106 3.4245
H -1.8574 -1.6463 -3.3480
C -0.0676 0.0602 -0.9040
O 0.4922 2.6297 -1.8198
C -0.1193 -2.4366 -1.5860
C -1.5550 -0.4543 2.0380
C -1.3579 -0.7540 -2.9629
O 0.6632 3.4142 1.0386
H -1.1732 1.9300 -2.6354
H -0.7591 0.8940 -0.8008
C -0.3323 -1.1321 1.4438
H 2.6939 3.2061 1.4829
H -3.2496 0.2671 1.3886
C 0.1942 -3.0559 -0.1983
O -1.7773 1.6631 -3.3340
C 0.1006 2.1533 1.4024
N 1.3938 1.6126 -2.2513
C 1.0743 0.4673 -1.7909
H 0.6867 3.4152 0.0750
C 0.5247 -0.2676 0.4928
C 1.0979 1.0128 1.1442
H -0.7629 -3.1345 -2.1231
N -0.0259 -5.6648 -0.3614
H -0.8394 2.0000 0.8710
H 1.2305 -2.8550 0.0775
H -0.5321 -0.5411 -3.6471
H 1.7902 1.4140 0.3994
H 0.8011 -2.3721 -2.1700
H 1.3448 0.2949 3.1833
H 3.3688 1.6599 3.6916
H 0.3258 -1.3115 2.2981
O -2.4394 -0.0594 0.9934
C -2.3530 0.4069 -3.0270
H -3.0646 0.2242 -3.8295
H -0.1338 2.2362 2.4633
O 3.3562 2.6854 1.9514
H 1.7753 -0.2994 -2.1071
H -1.2587 0.4116 2.6333
H -0.6882 -3.2284 1.7540
C -0.8536 -1.0946 -1.5552
H -2.9209 0.4560 -2.0905
C 0.0822 -4.5155 -0.2857
H 0.7548 3.3640 -2.3831
H 1.4169 -0.8747 0.3010
H -1.7469 -1.2163 -0.9441

N#C[C@H]1C[C@H](CCO)[C@](F)(CC[C@H]2NC[C@@H]3NCN[C@@H]23)N1, C14H24FN5O:

Rotational constants (GHz): 0.520, 0.155, 0.141

45
N#C[C@H]1C[C@H](CCO)[C@](F)(CC[C@H]2NC[C@@H]3NCN[C@@H]23)N1
C -3.9846 -0.3278 -3.0759
H -0.0145 -0.0743 1.7104
H -5.0156 -0.6730 -3.0282
H -0.7937 -0.9807 -0.4130
H -4.8746 1.4877 -2.7367
N 4.2399 -1.9170 -2.3101
H -2.5140 3.5663 -1.5254
H -3.5304 -0.7122 -3.9866
H 4.5462 0.0787 0.2476
H -2.3973 0.2735 0.9689
H 3.0999 -2.1572 2.9573
C 3.2919 -1.6860 0.1276
O 1.0339 -2.1193 2.7801
H 1.5608 0.4629 3.2740
N -3.2164 -0.8390 -1.9016
H 4.6226 -0.9269 1.6934
C 2.7903 0.2737 1.5051
H 3.0233 1.3374 1.4800
F 2.0897 0.8021 -0.6690
N 1.8551 -1.3605 0.1398
C -3.1412 0.3493 -1.0662
H -0.3464 0.5023 -1.2698
C -2.9746 1.4770 -2.0601
N -3.9732 1.1701 -3.0745
C 1.7055 0.0271 0.4580
C -2.9651 2.6618 -1.1250
H 3.4443 -2.6498 0.6139
C 3.9605 -0.5374 0.9236
N -2.1587 2.1528 0.0218
H 0.3032 1.5018 0.9973
H 2.1785 -1.6688 4.3670
C 0.2878 0.4292 0.7928
H -2.2813 -1.0596 -2.2247
H -1.9840 1.3914 -2.5203
H -4.1260 0.4823 -0.6026
C -0.7074 0.1064 -0.3179
C 2.4419 -0.0949 2.9519
C 3.8290 -1.8024 -1.2353
H -1.2263 2.5376 -0.0287
H 3.2734 0.2573 3.5685
H 1.1096 -2.1058 1.8159
C -2.0947 0.6556 -0.0083
H -3.9773 2.9027 -0.7895
H 1.3761 -1.6258 -0.7099
C 2.2340 -1.5682 3.2844

N#C[C@H]1C[C@H](CCO)[C@](F)(CC[C@@H]2NC[C@H]3NCN[C@@H]32)N1, C14H24FN5O:

Rotational constants (GHz): 0.623, 0.175, 0.150

45
N#C[C@H]1C[C@H](CCO)[C@](F)(CC[C@@H]2NC[C@H]3NCN[C@@H]32)N1
H 4.0368 -1.2048 -1.0135
C -2.8059 1.6966 -1.2114
H 1.9877 1.9180 2.4034
N 4.6758 -4.1482 0.2360
C 1.3672 -1.5215 -0.0941
H 2.4040 1.8001 0.0967
H -3.6268 0.5201 0.3385
H 4.2999 -0.0300 0.2748
C -2.0510 2.8257 0.5707
H -0.7079 -1.4958 -2.0067
H 2.0821 0.0034 -1.3885
H -1.1477 3.3324 0.2333
O 1.2739 0.0731 2.7495
N -3.0559 -0.3466 -2.1756
H -0.3639 0.1341 -1.4575
C -0.1264 -1.3770 0.0692
H -2.7024 -1.4847 -0.4095
H 0.7754 1.1975 0.3732
C -2.6351 0.6694 -0.1141
N -3.0681 2.9333 -0.4915
H 1.7090 -3.0744 1.1965
C -0.8207 -0.8139 -1.1649
H -3.7653 1.3915 -3.1574
F 1.5895 -2.3587 -1.2160
N 1.9907 -2.1137 1.0527
C -2.3050 -0.5953 -0.9070
H -0.5330 -2.3666 0.2993
H 3.1802 0.6528 2.1762
C 2.2019 -0.2659 -0.3404
H -3.6941 -1.0964 -2.3905
C 2.1293 0.9161 2.0005
H 1.4122 -0.8244 2.4137
H -2.3985 3.3038 1.4851
C 1.8334 0.9606 0.5050
H 3.8510 -1.6540 1.9143
H -1.8584 1.1101 1.7459
H -3.9874 2.8657 -0.0665
H -4.7488 0.9412 -1.7478
C -3.7309 0.9730 -2.1539
C 3.6239 -0.7974 -0.0952
N -1.7259 1.3696 0.7786
C 3.4489 -1.9361 0.9408
C 4.1372 -3.1687 0.5328
H -0.3091 -0.7339 0.9287
H -1.8416 1.8198 -1.7133